Computed conformers (gas phase, atoms numbered as in the SMILES, hydrogens last, ±0.4 kJ/mol):

COc1ccc([C@](N)(O)COC(F)(F)F)cc1:

conformer: shape | ΔE (kJ/mol)
- 1: C1-O2-C3-C4 1°; C5-C6-C7-N8 -34°; C6-C7-N8-H23 175°; C6-C7-O9-H25 -170°; C6-C7-C10-O11 177° | 0.0
- 2: C1-O2-C3-C4 -179°; C5-C6-C7-N8 -30°; C6-C7-N8-H23 -59°; C6-C7-O9-H25 62°; C6-C7-C10-O11 -174° | 6.6
- 3: C1-O2-C3-C4 180°; C5-C6-C7-N8 155°; C6-C7-N8-H23 -59°; C6-C7-O9-H25 60°; C6-C7-C10-O11 -175° | 6.7
- 4: C1-O2-C3-C4 0°; C5-C6-C7-N8 139°; C6-C7-N8-H23 83°; C6-C7-O9-H25 154°; C6-C7-C10-O11 -66° | 9.4
- 5: C1-O2-C3-C4 -178°; C5-C6-C7-N8 -28°; C6-C7-N8-H23 -169°; C6-C7-O9-H25 48°; C6-C7-C10-O11 60° | 10.6

COc1ccc([C@](N)(O)C[SiH3])cc1:

- 1: C1-O2-C3-C4 179°; C5-C6-C7-N8 163°; C6-C7-N8-H19 -177°; C6-C7-O9-H21 48°; C6-C7-C10-Si11 -75° | 0.0
- 2: C1-O2-C3-C4 0°; C5-C6-C7-N8 162°; C6-C7-N8-H19 -176°; C6-C7-O9-H21 48°; C6-C7-C10-Si11 -74° | 0.7
- 3: C1-O2-C3-C4 -179°; C5-C6-C7-N8 -31°; C6-C7-N8-H19 -176°; C6-C7-O9-H21 56°; C6-C7-C10-Si11 168° | 1.1
- 4: C1-O2-C3-C4 179°; C5-C6-C7-N8 -41°; C6-C7-N8-H19 -175°; C6-C7-O9-H21 60°; C6-C7-C10-Si11 60° | 2.1
- 5: C1-O2-C3-C4 1°; C5-C6-C7-N8 126°; C6-C7-N8-H19 -43°; C6-C7-O9-H21 163°; C6-C7-C10-Si11 57° | 6.2

COc1ccc([C@](N)(O)Cc2ccncc2)cc1:

- 1: C1-O2-C3-C4 -180°; C5-C6-C7-N8 152°; C6-C7-N8-H24 -56°; C6-C7-O9-H26 50°; C6-C7-C10-C11 57° | 0.0
- 2: C1-O2-C3-C4 -1°; C5-C6-C7-N8 -28°; C6-C7-N8-H24 -52°; C6-C7-O9-H26 56°; C6-C7-C10-C11 -52° | 0.5
- 3: C1-O2-C3-C4 1°; C5-C6-C7-N8 -27°; C6-C7-N8-H24 -53°; C6-C7-O9-H26 54°; C6-C7-C10-C11 -55° | 0.5
- 4: C1-O2-C3-C4 -180°; C5-C6-C7-N8 -33°; C6-C7-N8-H24 -56°; C6-C7-O9-H26 60°; C6-C7-C10-C11 -174° | 0.7
- 5: C1-O2-C3-C4 179°; C5-C6-C7-N8 -42°; C6-C7-N8-H24 177°; C6-C7-O9-H26 -178°; C6-C7-C10-C11 58° | 6.1

COc1ccc(C[C@](N)(O)C(F)F)cc1:

- 1: C1-O2-C3-C4 -180°; C5-C6-C7-C8 -98°; C6-C7-C8-N9 55°; C7-C8-N9-H23 -56°; C7-C8-O10-H25 -71° | 0.0
- 2: C1-O2-C3-C4 -180°; C5-C6-C7-C8 91°; C6-C7-C8-N9 71°; C7-C8-N9-H23 179°; C7-C8-O10-H25 60° | 1.8
- 3: C1-O2-C3-C4 0°; C5-C6-C7-C8 -100°; C6-C7-C8-N9 51°; C7-C8-N9-H23 79°; C7-C8-O10-H25 164° | 1.9
- 4: C1-O2-C3-C4 1°; C5-C6-C7-C8 -78°; C6-C7-C8-N9 -178°; C7-C8-N9-H23 166°; C7-C8-O10-H25 88° | 2.0
- 5: C1-O2-C3-C4 -180°; C5-C6-C7-C8 -83°; C6-C7-C8-N9 175°; C7-C8-N9-H23 -51°; C7-C8-O10-H25 -60° | 5.0

COc1ccc(C[C@](N)(O)CC(=O)O)cc1:

- 1: C1-O2-C3-C4 1°; C5-C6-C7-C8 -91°; C6-C7-C8-N9 175°; C7-C8-N9-H24 -49°; C7-C8-O10-H26 -51°; hydrogen bond O14-H···N9 1.82 Å | 0.0
- 2: C1-O2-C3-C4 0°; C5-C6-C7-C8 106°; C6-C7-C8-N9 -172°; C7-C8-N9-H24 -55°; C7-C8-O10-H26 -176°; hydrogen bond O10-H···O13 2.08 Å | 0.9
- 3: C1-O2-C3-C4 -1°; C5-C6-C7-C8 70°; C6-C7-C8-N9 -77°; C7-C8-N9-H24 -62°; C7-C8-O10-H26 -65°; hydrogen bond O10-H···O13 2.07 Å | 3.0
- 4: C1-O2-C3-C4 0°; C5-C6-C7-C8 -100°; C6-C7-C8-N9 55°; C7-C8-N9-H24 -56°; C7-C8-O10-H26 -70°; hydrogen bond O10-H···O13 1.99 Å | 3.3
- 5: C1-O2-C3-C4 -179°; C5-C6-C7-C8 -70°; C6-C7-C8-N9 -173°; C7-C8-N9-H24 -65°; C7-C8-O10-H26 -168°; hydrogen bond O10-H···O13 1.96 Å | 8.4

COc1ccc(C[C@](N)(O)CO)cc1:

- 1: C1-O2-C3-C4 -180°; C5-C6-C7-C8 -88°; C6-C7-C8-N9 -56°; C7-C8-N9-H22 -72°; C7-C8-O10-H24 -161°; hydrogen bond O10-H···O12 2.21 Å; hydrogen bond O12-H···N9 2.26 Å | 0.0
- 2: C1-O2-C3-C4 180°; C5-C6-C7-C8 -105°; C6-C7-C8-N9 52°; C7-C8-N9-H22 -69°; C7-C8-O10-H24 -163°; hydrogen bond O10-H···O12 2.23 Å; hydrogen bond O12-H···N9 2.28 Å | 1.4
- 3: C1-O2-C3-C4 -180°; C5-C6-C7-C8 -96°; C6-C7-C8-N9 51°; C7-C8-N9-H22 -50°; C7-C8-O10-H24 -62°; hydrogen bond O12-H···N9 2.26 Å | 5.4
- 4: C1-O2-C3-C4 0°; C5-C6-C7-C8 105°; C6-C7-C8-N9 -179°; C7-C8-N9-H22 158°; C7-C8-O10-H24 89° | 5.8
- 5: C1-O2-C3-C4 0°; C5-C6-C7-C8 -99°; C6-C7-C8-N9 57°; C7-C8-N9-H22 -170°; C7-C8-O10-H24 -79°; hydrogen bond O10-H···O12 2.14 Å | 5.9